Calculated positions (bohr), relaxed molecules. Atoms in the order of the SMILES, hydrogens last

atom x y z
O1 0.892 -0.954 -3.417
C2 1.100 -2.480 -1.749
O3 1.006 -4.949 -2.115
C4 1.642 -1.787 1.028
O5 2.156 -3.505 2.454
C6 1.766 0.904 1.779
C7 -0.034 2.628 1.406
C8 -2.554 2.181 0.168
O9 -2.610 2.880 -2.318
F10 -3.159 -0.377 0.419
H11 1.321 -5.731 -0.481
H12 3.465 1.410 2.795
H13 0.275 4.540 2.057
H14 -4.042 3.221 1.132
H15 -1.229 2.017 -3.155

Bonds of each atom but hydrogen, with their lengths:
O1: C2 2.270
C2: O1 2.270, O3 2.498, C4 2.913
O3: C2 2.498, H11 1.839
C4: C2 2.913, O5 2.291, C6 2.797
O5: C4 2.291
C6: C4 2.797, C7 2.520, H12 2.043
C7: C6 2.520, C8 2.843, H13 2.043
C8: C7 2.843, O9 2.583, F10 2.641, H14 2.055
O9: C8 2.583, H15 1.831
F10: C8 2.641

Double bonds: O1=C2, C4=O5, C6=C7

SMILES: O=C(O)C(=O)/C=C\[C@@H](O)F

atom x y z
C1 2.507 -2.768 0.518
C2 1.890 -0.018 -0.087
C3 2.939 0.674 -2.682
C4 -0.969 0.556 0.097
N5 -1.392 3.238 -0.337
C6 -2.338 -1.052 -1.753
N7 -3.368 -2.281 -3.239
C8 -1.935 -0.070 2.770
C9 -4.552 0.748 3.124
N10 -6.608 1.456 3.327
H11 1.514 -4.045 -0.760
H12 2.033 -3.281 2.452
H13 4.526 -3.085 0.277
H14 2.760 1.210 1.326
H15 2.737 2.676 -3.104
H16 2.011 -0.418 -4.163
H17 4.950 0.240 -2.748
H18 -3.254 3.659 -0.162
H19 -0.877 3.721 -2.110
H20 -0.745 0.924 4.125
H21 -1.826 -2.089 3.131

Bonds of each atom but hydrogen, with their lengths:
C1: C2 2.883, H11 2.062, H12 2.056, H13 2.058
C2: C1 2.883, C3 2.883, C4 2.922, H14 2.064
C3: C2 2.883, H15 2.056, H16 2.061, H17 2.058
C4: C2 2.922, N5 2.750, C6 2.808, C8 2.910
N5: C4 2.750, H18 1.917, H19 1.908
C6: C4 2.808, N7 2.186
N7: C6 2.186
C8: C4 2.910, C9 2.765, H20 2.059, H21 2.054
C9: C8 2.765, N10 2.184
N10: C9 2.184

Triple bonds: C6#N7, C9#N10

SMILES: CC(C)[C@@](N)(C#N)CC#N

atom x y z
C1 -5.669 3.217 3.602
C2 -4.500 3.045 1.359
C3 -5.544 4.331 -0.942
C4 -2.170 1.583 1.129
C5 -0.919 1.322 -1.058
O6 1.253 0.010 -1.460
C7 2.324 -1.198 0.704
C8 4.696 -2.541 -0.051
C9 6.928 -1.920 0.939
C10 4.601 -4.727 -1.866
N11 2.392 -4.971 -3.165
O12 6.351 -6.197 -2.098
H13 -4.918 2.288 5.260
H14 -7.394 4.288 3.814
H15 -5.981 2.965 -2.423
H16 -4.187 5.673 -1.722
H17 -7.266 5.351 -0.476
H18 -1.480 0.698 2.837
H19 -1.556 2.182 -2.795
H20 2.747 0.221 2.140
H21 0.943 -2.529 1.475
H22 7.105 -0.370 2.257
H23 8.593 -2.985 0.435
H24 2.383 -6.281 -4.540
H25 1.267 -3.451 -3.353

Bonds of each atom but hydrogen, with their lengths:
C1: C2 2.535, H13 2.044, H14 2.041
C2: C1 2.535, C3 2.835, C4 2.760
C3: C2 2.835, H15 2.062, H16 2.062, H17 2.055
C4: C2 2.760, C5 2.533, H18 2.044
C5: C4 2.533, O6 2.569, H19 2.040
O6: C5 2.569, C7 2.700
C7: O6 2.700, C8 2.828, H20 2.063, H21 2.067
C8: C7 2.828, C9 2.519, C10 2.843
C9: C8 2.519, H22 2.042, H23 2.040
C10: C8 2.843, N11 2.574, O12 2.297
N11: C10 2.574, H24 1.899, H25 1.900
O12: C10 2.297

Double bonds: C1=C2, C4=C5, C8=C9, C10=O12

SMILES: C=C(C)/C=C/OCC(=C)C(N)=O

atom x y z
C1 0.277 -1.322 -5.141
O2 2.013 0.589 -4.471
C3 3.116 0.169 -2.073
C4 1.268 0.241 0.060
C5 0.665 -1.631 1.721
C6 -1.161 -0.902 3.561
C7 -1.944 1.538 3.242
N8 -3.821 2.852 4.552
S9 -0.475 2.939 0.682
H10 -1.340 -1.363 -3.858
H11 -0.367 -0.905 -7.044
H12 1.184 -3.182 -5.118
H13 4.543 1.638 -1.872
H14 4.063 -1.673 -2.025
H15 1.532 -3.479 1.648
H16 -1.858 -2.115 5.046
H17 -3.356 4.656 4.946
H18 -4.342 1.948 6.146

Bonds of each atom but hydrogen, with their lengths:
C1: O2 2.667, H10 2.065, H11 2.052, H12 2.069
O2: C1 2.667, C3 2.673
C3: O2 2.673, C4 2.823, H13 2.058, H14 2.072
C4: C3 2.823, C5 2.574, S9 3.272
C5: C4 2.574, C6 2.693, H15 2.043
C6: C5 2.693, C7 2.582, H16 2.040
C7: C6 2.582, N8 2.639, S9 3.267
N8: C7 2.639, H17 1.904, H18 1.905
S9: C4 3.272, C7 3.267

Aromatic bonds: C4:C5, C4:S9, C5:C6, C6:C7, C7:S9

SMILES: COCc1ccc(N)s1

atom x y z
C1 -3.691 -2.411 2.425
C2 -2.196 -2.240 0.715
C3 -0.373 -1.862 -1.324
C4 -0.073 0.947 -1.946
N5 0.705 2.478 0.193
N6 3.105 2.013 1.130
O7 3.466 2.616 3.321
O8 4.659 1.142 -0.329
H9 -5.006 -2.621 3.926
H10 -0.991 -2.860 -3.016
H11 1.454 -2.647 -0.787
H12 1.304 1.203 -3.444
H13 -1.868 1.735 -2.560
H14 -0.488 2.509 1.688

Bonds of each atom but hydrogen, with their lengths:
C1: C2 2.278, H9 2.007
C2: C1 2.278, C3 2.761
C3: C2 2.761, C4 2.893, H10 2.059, H11 2.060
C4: C3 2.893, N5 2.743, H12 2.051, H13 2.054
N5: C4 2.743, N6 2.618, H14 1.913
N6: N5 2.618, O7 2.301, O8 2.303
O7: N6 2.301
O8: N6 2.303

Double bond: N6=O7
Triple bond: C1#C2

SMILES: C#CCCN[N+](=O)[O-]

atom x y z
C1 -4.143 -0.350 5.064
C2 -3.065 0.453 2.516
C3 -5.183 0.903 0.614
C4 -1.152 -1.505 1.603
O5 -2.394 -3.872 1.433
C6 0.090 -0.926 -0.936
O7 1.545 -3.085 -1.641
C8 1.657 1.479 -0.886
C9 3.167 1.973 -3.314
C10 5.955 1.320 -3.102
O11 6.410 -1.290 -2.591
H12 -5.211 -2.097 4.873
H13 -2.641 -0.671 6.438
H14 -5.396 1.105 5.808
H15 -2.028 2.219 2.794
H16 -6.596 2.172 1.412
H17 -4.497 1.755 -1.132
H18 -6.106 -0.876 0.145
H19 0.371 -1.626 3.014
H20 -1.255 -4.950 0.511
H21 -1.385 -0.761 -2.371
H22 3.303 -2.726 -1.300
H23 2.948 1.403 0.732
H24 0.379 3.055 -0.537
H25 2.334 0.929 -4.890
H26 3.059 3.974 -3.811
H27 6.796 2.336 -1.522
H28 6.955 1.880 -4.817
H29 6.091 -2.216 -4.118

Bonds of each atom but hydrogen, with their lengths:
C1: C2 2.881, H12 2.056, H13 2.061, H14 2.059
C2: C1 2.881, C3 2.882, C4 2.886, H15 2.067
C3: C2 2.882, H16 2.060, H17 2.060, H18 2.058
C4: C2 2.886, O5 2.678, C6 2.885, H19 2.080
O5: C4 2.678, H20 1.819
C6: C4 2.885, O7 2.697, C8 2.871, H21 2.064
O7: C6 2.697, H22 1.826
C8: C6 2.871, C9 2.902, H23 2.071, H24 2.059
C9: C8 2.902, C10 2.871, H25 2.066, H26 2.065
C10: C9 2.871, O11 2.698, H27 2.058, H28 2.063
O11: C10 2.698, H29 1.814

SMILES: CC(C)[C@@H](O)[C@H](O)CCCO

atom x y z
C1 3.547 -3.297 -1.756
C2 2.408 -0.774 -1.179
O3 2.941 1.180 -2.254
O4 0.716 -0.926 0.698
C5 -0.674 1.388 1.435
N6 -1.998 0.893 3.687
O7 0.991 3.320 1.902
C8 -2.512 2.029 -0.715
C9 -4.304 -0.017 -1.167
N10 -5.698 -1.672 -1.464
H11 4.527 -3.995 -0.089
H12 2.057 -4.634 -2.212
H13 4.856 -3.113 -3.320
H14 -3.131 -0.633 3.508
H15 -0.768 0.619 5.120
H16 2.026 3.486 0.401
H17 -3.529 3.728 -0.158
H18 -1.453 2.415 -2.435

Bonds of each atom but hydrogen, with their lengths:
C1: C2 2.828, H11 2.056, H12 2.053, H13 2.048
C2: C1 2.828, O3 2.293, O4 2.532
O3: C2 2.293
O4: C2 2.532, C5 2.798
C5: O4 2.798, N6 2.659, O7 2.593, C8 2.900
N6: C5 2.659, H14 1.909, H15 1.908
O7: C5 2.593, H16 1.831
C8: C5 2.900, C9 2.757, H17 2.057, H18 2.056
C9: C8 2.757, N10 2.184
N10: C9 2.184

Double bond: C2=O3
Triple bond: C9#N10

SMILES: CC(=O)O[C@@](N)(O)CC#N

atom x y z
N1 -2.524 -3.528 -2.392
C2 -3.507 -0.990 -2.029
C3 -1.505 1.108 -2.043
S4 -2.952 4.208 -1.594
C5 0.444 0.751 0.002
C6 2.969 0.352 -0.620
C7 4.768 -0.046 1.254
C8 4.055 -0.043 3.781
C9 1.538 0.361 4.422
C10 -0.255 0.757 2.547
H11 -1.627 -3.674 -4.075
H12 -1.235 -3.939 -1.038
H13 -4.881 -0.605 -3.518
H14 -4.527 -0.922 -0.241
H15 -0.544 1.106 -3.867
H16 -4.677 3.984 -3.432
H17 3.531 0.359 -2.588
H18 6.722 -0.351 0.741
H19 5.448 -0.351 5.243
H20 0.971 0.372 6.386
H21 -2.207 1.094 3.057

Bonds of each atom but hydrogen, with their lengths:
N1: C2 2.746, H11 1.913, H12 1.914
C2: N1 2.746, C3 2.900, H13 2.062, H14 2.060
C3: C2 2.900, S4 3.450, C5 2.847, H15 2.062
S4: C3 3.450, H16 2.531
C5: C3 2.847, C6 2.631, C10 2.639
C6: C5 2.631, C7 2.628, H17 2.047
C7: C6 2.628, C8 2.626, H18 2.043
C8: C7 2.626, C9 2.629, H19 2.043
C9: C8 2.629, C10 2.624, H20 2.044
C10: C5 2.639, C9 2.624, H21 2.045

Aromatic bonds: C5:C6, C5:C10, C6:C7, C7:C8, C8:C9, C9:C10

SMILES: NC[C@@H](S)c1ccccc1